Calculated deprotonation enthalpies (isolated molecules, 298.15 K, ±0.02 eV)

O=CC1CCCC(O)C1:

| ion formed | atom | deprotonation enthalpy (eV) |
| --- | --- | --- |
| O=C[C-]1CCCC(O)C1 | C | 15.473 |
| O=CC1CCCC([O-])C1 | O | 15.839 |

O=CC1CCCC(O[N+](=O)[O-])C1:

| ion formed | atom | deprotonation enthalpy (eV) |
| --- | --- | --- |
| O=C[C-]1CCCC(O[N+](=O)[O-])C1 | C | 15.265 |

O=CC1CCCC(S)C1:

| ion formed | atom | deprotonation enthalpy (eV) |
| --- | --- | --- |
| O=CC1CCCC([S-])C1 | S | 15.048 |
| O=C[C-]1CCCC(S)C1 | C | 15.489 |

O=CC1CCCC([N+](=O)[O-])C1:

| ion formed | atom | deprotonation enthalpy (eV) |
| --- | --- | --- |
| O=CC1CCC[C-]([N+](=O)[O-])C1 | C | 15.227 |
| O=C[C-]1CCCC([N+](=O)[O-])C1 | C | 15.228 |